Computed proton affinities (gas phase, 298.15 K, machine-learned potential, ±2 kJ/mol)

CC(=O)Oc1ccc(C2CC2)cc1C(C)C:

ion formed: atom, proton affinity (kJ/mol)
CC(=[OH+])Oc1ccc(C2CC2)cc1C(C)C: O, 858.5
CC(=O)[OH+]c1ccc(C2CC2)cc1C(C)C: O, 773.1

C=CCC(=N)CCC:

C=CCC(=[NH2+])CCC: N, 964.2

CN(C)C=NCO:

CN(C)C=[NH+]CO: N, 989.3

O=C(O)CCCCCc1ccccc1:

OC(=[OH+])CCCCCc1ccccc1: O, 859.5
O=C([OH2+])CCCCCc1ccccc1: O, 789.9

N=CCc1ccc(C(F)(F)F)cc1:

[NH2+]=CCc1ccc(C(F)(F)F)cc1: N, 913.4

COC(=O)CN(C)C(=O)CF:

COC(=O)CN(C)C(=[OH+])CF: O, 898.6

CCOC=CC(N)=O:

CCOC=CC(N)=[OH+]: O, 933.3
CC[OH+]C=CC(N)=O: O, 758.7

COc1cccc(NC(=O)CCl)c1:

COc1cccc(NC(=[OH+])CCl)c1: O, 865.5
C[OH+]c1cccc(NC(=O)CCl)c1: O, 793.3

FN1CCC(S)CC1:

F[NH+]1CCC(S)CC1: N, 874.0
FN1CCC([SH2+])CC1: S, 789.0